# Electron affinities of radicals, computed (gas phase, 298.15 K, machine-learned potential, ±0.6 kcal/mol)

radical: anion, electron affinity (kcal/mol)
CN(C1OCSC(NCC2=NN=N[N]2)C1C(F)(F)F)[Si](C)(C)C: CN(C1OCSC(NCc2nnn[n-]2)C1C(F)(F)F)[Si](C)(C)C, 101.5
[O]Cn1nccn1: [O-]Cn1nccn1, 62.3
N#CC1=CC=C(F)[N]1: N#Cc1ccc(F)[n-]1, 73.4
C=NC(=O)[CH]C(=O)OC: C=NC(=O)[CH-]C(=O)OC, 67.9
[NH]C(=O)CNC(=O)c1cccc(N)c1: [NH-]C(=O)CNC(=O)c1cccc(N)c1, 76.2
NC(=O)[CH]NC(=O)c1cccc(N)c1: NC(=O)[CH-]NC(=O)c1cccc(N)c1, 37.9
NC(=O)C[N]C(=O)c1cccc(N)c1: NC(=O)C[N-]C(=O)c1cccc(N)c1, 78.2
[NH]c1cccc(C(=O)NCC(N)=O)c1: [NH-]c1cccc(C(=O)NCC(N)=O)c1, 50.6